## Enthalpies of homolysis (calculated, gas phase, 298.15 K, some bonds left out, ±0.02 eV)

### CC=NOC(C)=O

{"bond": "C-C", "radicals_formed": "[CH3] (methyl radical) + [CH]=NOC(C)=O", "enthalpy_of_homolysis_ev": 4.259}
{"bond": "N-O", "radicals_formed": "CC=[N] + CC([O])=O", "enthalpy_of_homolysis_ev": 2.189}
{"bond": "C-O", "radicals_formed": "CC=N[O] + C[C]=O (acetyl radical)", "enthalpy_of_homolysis_ev": 3.182}
{"bond": "C-C", "radicals_formed": "CC=NO[C]=O + [CH3] (methyl radical)", "enthalpy_of_homolysis_ev": 3.986}
{"bond": "C-H", "radicals_formed": "[CH2]C=NOC(C)=O + [H] (hydrogen atom)", "enthalpy_of_homolysis_ev": 3.856}
{"bond": "C-H", "radicals_formed": "[CH2]C(=O)ON=CC + [H] (hydrogen atom)", "enthalpy_of_homolysis_ev": 4.282}

### C=CC(=C)OC

{"bond": "C-C", "radicals_formed": "[CH]=C (vinyl radical) + C=[C]OC", "enthalpy_of_homolysis_ev": 5.005}
{"bond": "C-O", "radicals_formed": "C=[C]C=C + C[O] (methoxy radical)", "enthalpy_of_homolysis_ev": 4.018}
{"bond": "C-O", "radicals_formed": "C=CC(=C)[O] + [CH3] (methyl radical)", "enthalpy_of_homolysis_ev": 2.798}
{"bond": "C-H", "radicals_formed": "[CH]=CC(=C)OC + [H] (hydrogen atom)", "enthalpy_of_homolysis_ev": 4.871}
{"bond": "C-H", "radicals_formed": "C=[C]C(=C)OC + [H] (hydrogen atom)", "enthalpy_of_homolysis_ev": 4.671}
{"bond": "C-H", "radicals_formed": "[CH]=C(C=C)OC + [H] (hydrogen atom)", "enthalpy_of_homolysis_ev": 4.931}
{"bond": "C-H", "radicals_formed": "[CH2]OC(=C)C=C + [H] (hydrogen atom)", "enthalpy_of_homolysis_ev": 4.264}

### CN(CCl)C(=O)CF

{"bond": "C-N", "radicals_formed": "[CH3] (methyl radical) + O=C(CF)[N]CCl", "enthalpy_of_homolysis_ev": 4.052}
{"bond": "C-N", "radicals_formed": "C[N]C(=O)CF + [CH2]Cl", "enthalpy_of_homolysis_ev": 3.909}
{"bond": "C-Cl", "radicals_formed": "[CH2]N(C)C(=O)CF + [Cl] (chlorine atom)", "enthalpy_of_homolysis_ev": 3.411}
{"bond": "C-N", "radicals_formed": "C[N]CCl + O=[C]CF", "enthalpy_of_homolysis_ev": 3.993}
{"bond": "C-C", "radicals_formed": "CN([C]=O)CCl + [CH2]F", "enthalpy_of_homolysis_ev": 3.672}
{"bond": "C-F", "radicals_formed": "[CH2]C(=O)N(C)CCl + [F] (fluorine atom)", "enthalpy_of_homolysis_ev": 4.567}
{"bond": "C-H", "radicals_formed": "[CH2]N(CCl)C(=O)CF + [H] (hydrogen atom)", "enthalpy_of_homolysis_ev": 4.210}
{"bond": "C-H", "radicals_formed": "CN([CH]Cl)C(=O)CF + [H] (hydrogen atom)", "enthalpy_of_homolysis_ev": 4.166}
{"bond": "C-H", "radicals_formed": "CN(CCl)C(=O)[CH]F + [H] (hydrogen atom)", "enthalpy_of_homolysis_ev": 4.119}

### ON=Cc1nc[nH]n1

{"bond": "N-O", "radicals_formed": "[OH] (hydroxyl radical) + [N]=Cc1nc[nH]n1", "enthalpy_of_homolysis_ev": 2.748}
{"bond": "C-C", "radicals_formed": "[CH]=NO + [c]1nc[nH]n1", "enthalpy_of_homolysis_ev": 5.083}
{"bond": "O-H", "radicals_formed": "[O]N=Cc1nc[nH]n1 + [H] (hydrogen atom)", "enthalpy_of_homolysis_ev": 3.612}
{"bond": "C-H", "radicals_formed": "ON=[C]c1nc[nH]n1 + [H] (hydrogen atom)", "enthalpy_of_homolysis_ev": 4.650}
{"bond": "C-H", "radicals_formed": "ON=Cc1n[c][nH]n1 + [H] (hydrogen atom)", "enthalpy_of_homolysis_ev": 5.149}
{"bond": "N-H", "radicals_formed": "ON=CC1=N[N]C=N1 + [H] (hydrogen atom)", "enthalpy_of_homolysis_ev": 4.440}